Computed conformers (gas phase, atoms numbered as in the SMILES, hydrogens last, ±0.4 kJ/mol)

**CS(=O)(=O)[C@@H]1CCCCC[C@H]2NCCC[C@H]12**

conformer	shape	ΔE (kJ/mol)
1	C1-S2-C5-C6 -70°; C10 on C11 equatorial; C5 on C16 equatorial	0.0
2	C1-S2-C5-C6 50°; C10 on C11 equatorial; C5 on C16 equatorial	7.2
3	C1-S2-C5-C6 -70°; C10 on C11 equatorial; C5 on C16 equatorial	12.5
4	C1-S2-C5-C6 -136°; C10 on C11 equatorial; C5 on C16 equatorial	14.9
5	C1-S2-C5-C6 179°; C10 on C11 equatorial; C5 on C16 equatorial	16.8

**CS(=O)(=O)C1CCCCCCC1**

conformer	shape	ΔE (kJ/mol)
1	C1-S2-C5-C6 56°	0.0
2	C1-S2-C5-C6 50°	3.8
3	C1-S2-C5-C6 -172°	4.7
4	C1-S2-C5-C6 -85°	7.7
5	C1-S2-C5-C6 172°	9.0

**CS(=O)(=O)[C@@H]1CCCCNCC1**

conformer	shape	ΔE (kJ/mol)
1	C1-S2-C5-C6 -62°	0.0
2	C1-S2-C5-C6 -174°	1.0
3	C1-S2-C5-C6 -173°	2.6
4	C1-S2-C5-C6 -55°	6.0
5	C1-S2-C5-C6 -66°	6.9

**CS(=O)(=O)[C@@H]1CCCN[C@@H]1C(=O)[C@@H]1C[C@H](OC(F)(F)F)CS1**

conformer	shape	ΔE (kJ/mol)
1	C1-S2-C5-C6 -130°; N9-C10-C11-O12 -168°; C10-C11-C13-C14 179°; C14-C15-O16-C17 102°; C15-O16-C17-F18 64°; S2 on C5 axial; C11 on C10 equatorial; hydrogen bond N9-H···O3 2.23 Å	0.0
2	C1-S2-C5-C6 39°; N9-C10-C11-O12 -88°; C10-C11-C13-C14 84°; C14-C15-O16-C17 99°; C15-O16-C17-F18 -56°; S2 on C5 equatorial; C11 on C10 axial	15.8
3	C1-S2-C5-C6 55°; N9-C10-C11-O12 -117°; C10-C11-C13-C14 151°; C14-C15-O16-C17 149°; C15-O16-C17-F18 -180°; S2 on C5 equatorial; C11 on C10 axial	17.9
4	C1-S2-C5-C6 86°; N9-C10-C11-O12 -3°; C10-C11-C13-C14 -39°; C14-C15-O16-C17 146°; C15-O16-C17-F18 57°; S2 on C5 axial; C11 on C10 equatorial	25.1
5	C1-S2-C5-C6 79°; N9-C10-C11-O12 2°; C10-C11-C13-C14 -98°; C14-C15-O16-C17 98°; C15-O16-C17-F18 -57°; S2 on C5 axial; C11 on C10 equatorial	25.5